Reaction enthalpies from bond strengths (calculated, isolated molecules, 298.15 K, bond dissociation enthalpies in kJ/mol, ±2 kJ/mol)

CC(=O)Nc1cc(C#N)no1 + hydrogen bromide (Br) → CC(=O)Br + N#Cc1cc(N)on1; broken C-N in CC(=O)Nc1cc(C#N)no1 335.6, Br-H in hydrogen bromide (Br) 364.7; formed C-Br in CC(=O)Br 290.0, N-H in N#Cc1cc(N)on1 374.1; ΔH 700.3 - 664.1 = 36.2 kJ/mol